Calculated enthalpies of homolysis (gas phase, 298.15 K, some bonds left out, ±0.5 kcal/mol):

**CN(C)C(=C[Si](C)(C)C)C1CC1**

| bond | radicals formed | enthalpy of homolysis (kcal/mol) |
| --- | --- | --- |
| C-N | methyl radical, [CH3] + C[N]C(=C[Si](C)(C)C)C1CC1 | 67.1 |
| C-N | C[N]C + C[Si](C)(C)C=[C]C1CC1 | 88.6 |
| C-Si | CN(C)C(=C[Si](C)C)C1CC1 + methyl radical, [CH3] | 89.5 |
| C-H | [CH2]N(C)C(=C[Si](C)(C)C)C1CC1 + hydrogen atom, [H] | 92.0 |
| C-H | CN(C)C(=C[Si](C)(C)C)[C]1CC1 + hydrogen atom, [H] | 97.4 |
| C-H | CN(C)C(=[C][Si](C)(C)C)C1CC1 + hydrogen atom, [H] | 100.8 |
| C-H | [CH2][Si](C)(C)C=C(C1CC1)N(C)C + hydrogen atom, [H] | 101.0 |
| C-C | CN(C)[C]=C[Si](C)(C)C + [CH]1CC1 | 102.3 |
| C-Si | [CH]=C(C1CC1)N(C)C + C[Si](C)C | 104.3 |
| C-H | CN(C)C(=C[Si](C)(C)C)C1[CH]C1 + hydrogen atom, [H] | 108.6 |

**CN(C)C=C(C#N)C1CC1**

| bond | radicals formed | enthalpy of homolysis (kcal/mol) |
| --- | --- | --- |
| C-N | methyl radical, [CH3] + C[N]C=C(C#N)C1CC1 | 62.6 |
| C-H | [CH2]N(C)C=C(C#N)C1CC1 + hydrogen atom, [H] | 91.0 |
| C-H | CN(C)C=C(C#N)[C]1CC1 + hydrogen atom, [H] | 96.5 |
| C-N | C[N]C + [CH]=C(C#N)C1CC1 | 97.9 |
| C-H | CN(C)[C]=C(C#N)C1CC1 + hydrogen atom, [H] | 104.2 |
| C-C | CN(C)C=[C]C#N + [CH]1CC1 | 104.5 |
| C-H | CN(C)C=C(C#N)C1[CH]C1 + hydrogen atom, [H] | 108.4 |
| C-C | CN(C)C=[C]C1CC1 + [C]#N | 131.3 |

**CN(C)C=C(CC#N)C1CC1**

| bond | radicals formed | enthalpy of homolysis (kcal/mol) |
| --- | --- | --- |
| C-N | methyl radical, [CH3] + C[N]C=C(CC#N)C1CC1 | 62.9 |
| C-H | CN(C)C=C([CH]C#N)C1CC1 + hydrogen atom, [H] | 77.8 |
| C-C | CN(C)C=[C]C1CC1 + [CH2]C#N | 89.1 |
| C-H | [CH2]N(C)C=C(CC#N)C1CC1 + hydrogen atom, [H] | 91.4 |
| C-N | C[N]C + [CH]=C(CC#N)C1CC1 | 93.4 |
| C-H | CN(C)C=C(CC#N)[C]1CC1 + hydrogen atom, [H] | 93.8 |
| C-H | CN(C)[C]=C(CC#N)C1CC1 + hydrogen atom, [H] | 102.1 |
| C-C | [CH2]C(=CN(C)C)C1CC1 + [C]#N | 105.4 |
| C-C | CN(C)C=[C]CC#N + [CH]1CC1 | 108.2 |
| C-H | CN(C)C=C(CC#N)C1[CH]C1 + hydrogen atom, [H] | 109.1 |

**CN(C)C=C(CO)C1CC1**

| bond | radicals formed | enthalpy of homolysis (kcal/mol) |
| --- | --- | --- |
| C-N | methyl radical, [CH3] + C[N]C=C(CO)C1CC1 | 61.9 |
| C-H | CN(C)C=C([CH]O)C1CC1 + hydrogen atom, [H] | 76.9 |
| C-O | [CH2]C(=CN(C)C)C1CC1 + hydroxyl radical, [OH] | 79.0 |
| C-H | [CH2]N(C)C=C(CO)C1CC1 + hydrogen atom, [H] | 91.7 |
| C-C | CN(C)C=[C]C1CC1 + [CH2]O | 92.9 |
| C-N | C[N]C + [CH]=C(CO)C1CC1 | 93.4 |
| C-H | CN(C)C=C(CO)[C]1CC1 + hydrogen atom, [H] | 94.0 |
| C-H | CN(C)[C]=C(CO)C1CC1 + hydrogen atom, [H] | 102.3 |
| O-H | CN(C)C=C(C[O])C1CC1 + hydrogen atom, [H] | 104.0 |
| C-C | CN(C)C=[C]CO + [CH]1CC1 | 106.9 |
| C-H | CN(C)C=C(CO)C1[CH]C1 + hydrogen atom, [H] | 108.2 |

**COC(=O)C(=CC(F)F)C1CC1**

| bond | radicals formed | enthalpy of homolysis (kcal/mol) |
| --- | --- | --- |
| C-H | COC(=O)C(=C[C](F)F)C1CC1 + hydrogen atom, [H] | 86.8 |
| C-O | methyl radical, [CH3] + [O]C(=O)C(=CC(F)F)C1CC1 | 87.5 |
| C-H | COC(=O)C(=CC(F)F)[C]1CC1 + hydrogen atom, [H] | 94.2 |
| C-C | CO[C]=O + FC(F)C=[C]C1CC1 | 98.3 |
| C-O | methoxy radical, C[O] + O=[C]C(=CC(F)F)C1CC1 | 99.5 |
| C-F | COC(=O)C(=C[CH]F)C1CC1 + fluorine atom, [F] | 100.5 |
| C-C | [CH]=C(C(=O)OC)C1CC1 + F[CH]F | 103.1 |
| C-H | COC(=O)C(=CC(F)F)C1[CH]C1 + hydrogen atom, [H] | 108.8 |
| C-C | COC(=O)[C]=CC(F)F + [CH]1CC1 | 110.8 |
| C-H | COC(=O)C(=[C]C(F)F)C1CC1 + hydrogen atom, [H] | 111.2 |

**COC(=O)C=C(CCl)C1CC1**

| bond | radicals formed | enthalpy of homolysis (kcal/mol) |
| --- | --- | --- |
| C-Cl | [CH2]C(=CC(=O)OC)C1CC1 + chlorine atom, [Cl] | 68.7 |
| C-H | COC(=O)C=C([CH]Cl)C1CC1 + hydrogen atom, [H] | 86.1 |
| C-O | methyl radical, [CH3] + [O]C(=O)C=C(CCl)C1CC1 | 87.7 |
| C-H | COC(=O)C=C(CCl)[C]1CC1 + hydrogen atom, [H] | 93.6 |
| C-C | COC(=O)C=[C]C1CC1 + [CH2]Cl | 94.7 |
| C-H | [CH2]OC(=O)C=C(CCl)C1CC1 + hydrogen atom, [H] | 99.0 |
| C-O | methoxy radical, C[O] + O=[C]C=C(CCl)C1CC1 | 100.0 |
| C-C | CO[C]=O + [CH]=C(CCl)C1CC1 | 105.9 |
| C-H | COC(=O)C=C(CCl)C1[CH]C1 + hydrogen atom, [H] | 108.6 |
| C-C | COC(=O)C=[C]CCl + [CH]1CC1 | 109.3 |
| C-H | COC(=O)[C]=C(CCl)C1CC1 + hydrogen atom, [H] | 111.1 |

**COC(=O)C=C(c1ccc([N+](=O)[O-])cc1)C1CC1**

| bond | radicals formed | enthalpy of homolysis (kcal/mol) |
| --- | --- | --- |
| C-O | methyl radical, [CH3] + [O]C(=O)C=C(c1ccc([N+](=O)[O-])cc1)C1CC1 | 87.6 |
| C-H | COC(=O)C=C([C]1CC1)c1ccc([N+](=O)[O-])cc1 + hydrogen atom, [H] | 94.6 |
| C-O | methoxy radical, C[O] + O=[C]C=C(c1ccc([N+](=O)[O-])cc1)C1CC1 | 98.9 |
| C-H | [CH2]OC(=O)C=C(c1ccc([N+](=O)[O-])cc1)C1CC1 + hydrogen atom, [H] | 98.9 |
| C-C | COC(=O)C=[C]c1ccc([N+](=O)[O-])cc1 + [CH]1CC1 | 102.5 |
| C-C | CO[C]=O + [CH]=C(c1ccc([N+](=O)[O-])cc1)C1CC1 | 104.7 |
| C-H | COC(=O)C=C(c1ccc([N+](=O)[O-])cc1)C1[CH]C1 + hydrogen atom, [H] | 108.1 |
| C-C | COC(=O)C=[C]C1CC1 + O=[N+]([O-])c1cc[c]cc1 | 111.3 |
| C-H | COC(=O)[C]=C(c1ccc([N+](=O)[O-])cc1)C1CC1 + hydrogen atom, [H] | 111.3 |
| C-H | COC(=O)C=C(c1[c]cc([N+](=O)[O-])cc1)C1CC1 + hydrogen atom, [H] | 114.0 |
| C-H | COC(=O)C=C(c1c[c]c([N+](=O)[O-])cc1)C1CC1 + hydrogen atom, [H] | 115.5 |

**COCC(=CC(C)C)C1CC1**

| bond | radicals formed | enthalpy of homolysis (kcal/mol) |
| --- | --- | --- |
| C-O | methoxy radical, C[O] + [CH2]C(=CC(C)C)C1CC1 | 71.0 |
| C-C | C[CH]C=C(COC)C1CC1 + methyl radical, [CH3] | 73.2 |
| C-H | CO[CH]C(=CC(C)C)C1CC1 + hydrogen atom, [H] | 81.8 |
| C-H | COCC(=C[C](C)C)C1CC1 + hydrogen atom, [H] | 83.4 |
| C-O | methyl radical, [CH3] + CC(C)C=C(C[O])C1CC1 | 83.6 |
| C-C | [CH2]OC + CC(C)C=[C]C1CC1 | 92.6 |
| C-H | COCC(=CC(C)C)[C]1CC1 + hydrogen atom, [H] | 94.5 |
| C-H | [CH2]OCC(=CC(C)C)C1CC1 + hydrogen atom, [H] | 96.1 |
| C-C | [CH]=C(COC)C1CC1 + isopropyl radical, C[CH]C | 98.1 |
| C-H | [CH2]C(C)C=C(COC)C1CC1 + hydrogen atom, [H] | 102.0 |
| C-H | COCC(=[C]C(C)C)C1CC1 + hydrogen atom, [H] | 107.4 |
| C-C | COC[C]=CC(C)C + [CH]1CC1 | 107.9 |
| C-H | COCC(=CC(C)C)C1[CH]C1 + hydrogen atom, [H] | 108.7 |